Isomers, calculated (isolated molecules, 298.15 K):

C12H23NO2S2 (±0.3 kcal/mol):

| isomer | relative enthalpy (kcal/mol) |
| --- | --- |
| CC[C@]12CCCCCN[C@H]1[C@H](S(C)(=O)=O)CS2 | 0.0 |
| CC[C@]12CCCCCN[C@@H]1[C@@H](S(C)(=O)=O)CS2 | 0.3 |
| CC[C@]12CCCCCN[C@H]1[C@@H](S(C)(=O)=O)CS2 | 1.4 |
| CC[C@]12CCCCCN[C@@H]1[C@H](S(C)(=O)=O)CS2 | 4.3 |

C5H9BrO3 (±0.4 kcal/mol):

| isomer | relative enthalpy (kcal/mol) |
| --- | --- |
| CC(=O)O[C@H](Br)CCO | 0.0 |
| CC(=O)O[C@H](CO)CBr | 0.7 |
| CCCOC(=O)OCBr | 0.7 |

C9H10O4 (±0.6 kcal/mol):

| isomer | relative enthalpy (kcal/mol) |
| --- | --- |
| C#CC/C(O)=C/C(=O)CCC(=O)O | 0.0 |
| O=C(CCO)C(=O)Cc1ccco1 | 1.1 |
| C#CCCC(=O)/C=C(\O)CC(=O)O | 3.2 |
| CC#CCC(=O)C(=O)CCC(=O)O | 3.6 |
| C#CCCC(=O)C(=O)CCC(=O)O | 6.4 |
| C#CC/C(O)=C/C(=O)COC(C)=O | 11.1 |
| C#CC/C(O)=C/C(=O)CC(=O)OC | 13.8 |
| CC#CCC(=O)C(=O)COC(C)=O | 15.3 |
| CC#CCC(=O)C(=O)CC(=O)OC | 16.8 |
| C#CCCC(=O)C(=O)COC(C)=O | 17.3 |
| C#CCCC(=O)/C=C(\O)C(=O)OC | 17.4 |
| C#CCCC(=O)C(=O)CC(=O)OC | 18.6 |

C9H16OSSi (±0.5 kcal/mol):

| isomer | relative enthalpy (kcal/mol) |
| --- | --- |
| C[Si](C)(C)c1ccc(CCO)s1 | 0.0 |
| C=C[C@H](S/C=C/C=O)[Si](C)(C)C | 29.1 |
| CC#CCC(=S)OC[Si](C)(C)C | 48.2 |

C16H21NO5 (±0.9 kcal/mol):

| isomer | relative enthalpy (kcal/mol) |
| --- | --- |
| COC(=O)CC(C)(C)COC(=O)c1cc(C)ncc1C(C)=O | 0.0 |
| C=Cc1ccc([C@](C)(CC(N)=O)CC(=O)O)cc1OCCO | 9.8 |
| Cc1cc(CO)cc(C(=O)[C@]2(O)CCCC[C@H]2C=O)c1NO | 53.4 |
| CCO[C@]1(C(=O)CC(=O)c2ccoc2)CCCN[C@H](C=O)C1 | 56.2 |

C11H12O (±0.5 kcal/mol):

| isomer | relative enthalpy (kcal/mol) |
| --- | --- |
| OCCC=C=Cc1ccccc1 | 0.0 |
| OCC=C=CCc1ccccc1 | 2.7 |
| CC=C=Cc1ccc(OC)cc1 | 6.3 |
| C=C(C)C=C=CCc1ccco1 | 23.0 |
| C=C(C)CC=C=Cc1ccco1 | 24.6 |
| C=CCC=C=CCc1ccco1 | 31.0 |